Reaction thermochemistry, computed (gas phase, 298.15 K, ±0.02 eV):

reaction: heat of reaction (eV)
- NC(=O)CON=O + C -> CCON=O + NC=O: 0.294
- COP(=O)(OC)OCS + O -> COP(=O)(O)OC + OCS: 0.083
- Sc1ncn[nH]1 + ClCl -> Sc1nc(Cl)n[nH]1 + Cl: -1.148
- C=CC(S)N=C=O + C -> C=CC + O=C=NCS: 0.209
- ON=C(Br)CS + C -> CCS + ON=CBr: 0.296
- CCC(O)=CC(C)=O + [H][H] -> CCC(O)CC(C)=O: -0.596